# Computed geometry (gas phase, Å, at the energy minimum)

47
C19H24N2O2
C 3.09 1.88 1.23
C 5.05 4.97 1.44
C 3.08 0.58 1.68
H 5.36 5.97 1.29
C -3.01 -0.27 -3.61
H -3.82 0.31 0.51
H -3.58 0.83 2.18
H 0.21 -3.14 -0.84
H -1.87 -2.50 2.13
H -3.41 -2.08 1.37
H 5.75 1.50 3.13
C 2.14 2.50 0.38
H -1.03 0.28 -0.34
H 0.07 -2.04 1.22
H -1.01 0.01 -3.70
H -3.04 -1.50 2.99
H 0.61 3.49 -0.98
C 1.33 3.02 -0.34
H -3.02 -1.14 -1.02
C 0.23 -1.42 -2.13
H -3.13 -1.16 -4.25
H -1.27 -0.06 2.14
H -2.64 1.56 0.87
H 0.70 -1.86 -3.00
C -2.00 -0.44 1.42
C -3.07 0.63 1.23
H -2.06 -2.55 -0.62
H 0.57 -0.38 -2.07
C 0.13 -1.36 0.38
H 0.94 0.62 0.40
N 1.07 -0.32 0.76
C 2.19 -0.59 1.46
C -1.99 -1.50 -0.93
H -3.18 0.62 -4.21
O 4.16 0.37 2.47
O 2.48 -1.69 1.90
C -1.30 -1.41 -2.29
H 1.71 -2.26 -0.78
C 4.26 2.49 1.80
C 4.86 1.52 2.53
C 0.63 -2.14 -0.85
C -2.61 -1.71 2.00
H -1.59 -2.30 -2.88
N -1.70 -0.19 -2.98
C -1.23 -0.70 0.12
H -3.78 -0.31 -2.84
C 4.70 3.83 1.61

Structure: C#Cc1coc(C(=O)N[C@@H]2CC[C@H](NC)C[C@H]2C(C)C)c1C#C